## Geometry and vibrations of O=C(N[C@H]1CCCC[C@H]1F)c1cccc2ccccc12, C17H18FNO (calculated, gas phase, Å, at the energy minimum)

38
O=C(N[C@H]1CCCC[C@H]1F)c1cccc2ccccc12 C17H18FNO
O -0.755 0.044 1.639
C -0.540 0.078 0.436
N 0.717 0.083 -0.078
C 1.886 0.229 0.762
C 3.086 -0.466 0.133
C 4.332 -0.284 0.994
C 4.626 1.194 1.226
C 3.427 1.893 1.858
C 2.173 1.699 1.033
F 2.347 2.335 -0.206
C -1.630 0.115 -0.591
C -1.555 1.037 -1.611
C -2.572 1.130 -2.583
C -3.645 0.283 -2.530
C -3.754 -0.685 -1.502
C -4.855 -1.577 -1.455
C -4.953 -2.515 -0.462
C -3.953 -2.598 0.531
C -2.877 -1.748 0.516
C -2.746 -0.770 -0.504
H 0.828 0.180 -1.072
H 1.645 -0.234 1.721
H 3.264 -0.043 -0.859
H 2.852 -1.523 0.001
H 4.179 -0.779 1.957
H 5.184 -0.772 0.519
H 5.501 1.312 1.865
H 4.858 1.672 0.272
H 3.236 1.481 2.852
H 3.610 2.961 1.979
H 1.305 2.163 1.500
H -0.718 1.722 -1.652
H -2.497 1.874 -3.364
H -4.430 0.341 -3.273
H -5.614 -1.504 -2.222
H -5.794 -3.193 -0.435
H -4.039 -3.337 1.315
H -2.127 -1.799 1.290

Harmonic vibrations (cm^-1): 17, 28, 48, 59, 102, 133, 163, 174, 176, 223, 234, 278, 304, 361, 368, 381, 398, 428, 462, 475, 481, 501, 520, 534, 576, 612, 650, 663, 673, 744, 763, 776, 799, 806, 809, 822, 833, 872, 884, 889, 916, 937, 939, 972, 978, 993, 1003, 1004, 1030, 1047, 1055, 1085, 1090, 1099, 1135, 1154, 1162, 1177, 1183, 1184, 1220, 1235, 1240, 1265, 1283, 1295, 1301, 1341, 1350, 1366, 1371, 1379, 1389, 1394, 1408, 1408, 1416, 1430, 1472, 1480, 1494, 1496, 1497, 1508, 1540, 1556, 1626, 1635, 1670, 1723, 3022, 3031, 3037, 3044, 3071, 3083, 3084, 3090, 3094, 3099, 3171, 3175, 3178, 3188, 3202, 3204, 3224, 3642
Zero-point energy: 835 kJ/mol
Entropy at 298.15 K (vibrations below 60 cm^-1 counted as 60): 545.0 J/(mol K)
Rotational constants (GHz): 0.873, 0.161, 0.147